Reaction energies (computed, isolated molecules, 298.15 K, ±0.6 kcal/mol):

reaction: type; heat of reaction (kcal/mol); Gibbs energy of reaction (kcal/mol); log10 K
- C=CC(C)CN(C)C + ClCl (chlorine) ⇌ C=CC(C)CN(C)CCl + Cl (hydrogen chloride): chlorination of a saturated carbon; -35.1; -34.3; 25.2
- C=CC(C)CN(C)C + C (methane) ⇌ C=C (ethylene) + CC(C)CN(C)C: exchange of groups with methane; 4.7; 4.0; -2.9
- C=CC(C)CN(C)C + Cl (hydrogen chloride) ⇌ CC(Cl)C(C)CN(C)C: addition of hydrogen chloride to the C=C bond; -18.3; -7.1; 5.2
- C=CC(C)CN(C)C + BrBr (bromine) ⇌ CC(CN(C)C)C(Br)CBr: addition of bromine to the C=C bond; -31.5; -19.4; 14.2
- C=CC(C)CN(C)C + O (water) ⇌ CC(O)C(C)CN(C)C: addition of water to the C=C bond; -15.6; -3.4; 2.5
- C=CC(C)CN(C)C + Cl (hydrogen chloride) ⇌ CC(CCCl)CN(C)C: addition of hydrogen chloride to the C=C bond; -15.3; -3.9; 2.9
- C=CC(C)CN(C)C + C=CC=C (1,3-butadiene) ⇌ CC(CN(C)C)C1CC=CCC1: Diels-Alder reaction with 1,3-butadiene; -37.7; -22.4; 16.5
- C=CC(C)CN(C)C + C (methane) ⇌ C=CC(C)C + CN(C)C (trimethylamine): exchange of groups with methane; 3.5; 2.2; -1.6
- CN(C)CC=C=O + C (methane) ⇌ CC=C=O + CN(C)C (trimethylamine): exchange of groups with methane; 4.6; 3.2; -2.4
- CN(C)CC=C=O + ClCl (chlorine) ⇌ CN(CCl)CC=C=O + Cl (hydrogen chloride): chlorination of a saturated carbon; -34.7; -34.1; 25.0
- CN(C)CC=C=O + ClCl (chlorine) ⇌ CN(C)C(Cl)C=C=O + Cl (hydrogen chloride): chlorination of a saturated carbon; -33.3; -32.8; 24.1
- CN(C)CC=C=O + C (methane) ⇌ C=C=O (ketene) + CCN(C)C: exchange of groups with methane; 2.1; 1.0; -0.7
- NCC=NCF + C (methane) ⇌ C=NCF + CCN (ethylamine): exchange of groups with methane; 8.5; 7.0; -5.1
- NCC=NCF + [H][H] (hydrogen) ⇌ NCCNCF: hydrogenation of the C=N bond; -24.4; -15.4; 11.3
- NCC=NCF + ClCl (chlorine) ⇌ NC(Cl)C=NCF + Cl (hydrogen chloride): chlorination of a saturated carbon; -32.6; -31.9; 23.4
- NCC=NCF + C (methane) ⇌ CC=NCF + CN (methylamine): exchange of groups with methane; 4.4; 2.7; -2.0
- NCC=NCF + ClCl (chlorine) ⇌ NCC=NC(F)Cl + Cl (hydrogen chloride): chlorination of a saturated carbon; -29.2; -28.7; 21.0
- CC(=NO)S(C)=O + C (methane) ⇌ CC (ethane) + CS(=O)C=NO: exchange of groups with methane; 9.4; 8.7; -6.3
- CC(=NO)S(C)=O + ClCl (chlorine) ⇌ CS(=O)C(CCl)=NO + Cl (hydrogen chloride): chlorination of a saturated carbon; -24.8; -24.2; 17.7
- CC(=NO)S(C)=O + ClCl (chlorine) ⇌ CC(=NO)S(=O)CCl + Cl (hydrogen chloride): chlorination of a saturated carbon; -24.4; -23.8; 17.4
- CC(=NO)S(C)=O + [H][H] (hydrogen) ⇌ CC(NO)S(C)=O: hydrogenation of the C=N bond; -17.4; -8.5; 6.3
- N#Cc1cccc(F)n1 + O (water) ⇌ NC(=O)c1cccc(F)n1: addition of water to the C≡N bond; -25.3; -13.9; 10.2
- N#Cc1cccc(F)n1 + O[N+](=O)[O-] (nitric acid) ⇌ N#Cc1cc([N+](=O)[O-])cc(F)n1 + O (water): nitration of the aromatic ring with nitric acid; -24.1; -22.8; 16.7
- N#Cc1cccc(F)n1 + ClCl (chlorine) ⇌ N#Cc1nc(F)ccc1Cl + Cl (hydrogen chloride): chlorination of the aromatic ring; -25.6; -25.1; 18.4
- N#Cc1cccc(F)n1 + ClCl (chlorine) ⇌ N#Cc1cc(Cl)cc(F)n1 + Cl (hydrogen chloride): chlorination of the aromatic ring; -27.3; -26.9; 19.7
- N#Cc1cccc(F)n1 + O[N+](=O)[O-] (nitric acid) ⇌ N#Cc1nc(F)ccc1[N+](=O)[O-] + O (water): nitration of the aromatic ring with nitric acid; -20.5; -19.2; 14.0
- CC(Cl)CCl + ClCl (chlorine) ⇌ ClCC(Cl)CCl + Cl (hydrogen chloride): chlorination of a saturated carbon; -26.2; -25.6; 18.8
- CC(Cl)CCl ⇌ CC=CCl + Cl (hydrogen chloride): loss of hydrogen chloride; 15.6; 4.6; -3.4
- CC(Cl)CCl + C (methane) ⇌ 2 CCCl (chloroethane): exchange of groups with methane; 4.7; 2.5; -1.8
- CC(Cl)CCl ⇌ C=CCCl + Cl (hydrogen chloride): loss of hydrogen chloride; 18.1; 7.3; -5.3
- CC(Cl)CCl + ClCl (chlorine) ⇌ CC(Cl)(Cl)CCl + Cl (hydrogen chloride): chlorination of a saturated carbon; -26.7; -25.8; 18.9
- CC(Cl)CCl + O (water) ⇌ CC(O)CCl + Cl (hydrogen chloride): exchange of chlorine for hydroxyl; 3.5; 4.1; -3.0
- CC(Cl)CCl + O (water) ⇌ CC(Cl)CO + Cl (hydrogen chloride): exchange of chlorine for hydroxyl; 4.3; 5.0; -3.7